Proton affinities (calculated, gas phase, 298.15 K, from a machine-learned potential, ±0.6 kcal/mol):

CN(C)c1cccc(C(=O)O)c1Br:

ion formed	atom	proton affinity (kcal/mol)
C[NH+](C)c1cccc(C(=O)O)c1Br	N	226.2
CN(C)c1cccc(C(O)=[OH+])c1Br	O	207.7

CN(C)c1cccc(CO)c1O:

ion formed	atom	proton affinity (kcal/mol)
C[NH+](C)c1cccc(CO)c1O	N	232.9
CN(C)c1cccc(C[OH2+])c1O	O	204.5

CN(C)c1cccc(Cc2ccccc2)c1Cl:

ion formed	atom	proton affinity (kcal/mol)
C[NH+](C)c1cccc(Cc2ccccc2)c1Cl	N	229.2